**Proton affinities of CSCOc1cccc(OC(C)=O)c1, computed (gas phase, 298.15 K, ±0.6 kcal/mol)**

ion formed	atom	proton affinity (kcal/mol)
CSCOc1cccc(OC(C)=[OH+])c1	O	203.0
CSC[OH+]c1cccc(OC(C)=O)c1	O	193.4
CSCOc1cccc([OH+]C(C)=O)c1	O	184.0